**Geometry, calculated (isolated molecules, Å, at the energy minimum)**

**NC(=O)CC(=O)NCC=O, C5H8N2O3**

18
C5H8N2O3
N -2.8216 1.2697 0.3128
C -2.2334 0.5860 1.3175
O -2.8410 0.0105 2.1994
C -0.7083 0.6344 1.3331
C -0.0464 0.5005 -0.0193
O -0.3621 1.1847 -0.9859
N 0.9406 -0.4138 -0.0964
C 1.6662 -0.6172 -1.3166
C 2.7131 -1.6744 -1.1171
O 2.8878 -2.2407 -0.0660
H -3.8202 1.2133 0.2354
H -2.2564 1.5822 -0.4614
H -0.3752 -0.1281 2.0313
H -0.4211 1.6101 1.7301
H 1.1964 -0.9867 0.6907
H 2.1522 0.3030 -1.6532
H 1.0054 -0.9240 -2.1324
H 3.3240 -1.9093 -2.0019

Rotational constants (GHz): 3.128, 0.594, 0.522

**CS(=O)(=O)/N=C/C=C/c1ccc([N+](=O)[O-])cc1, C10H10N2O4S**

27
C10H10N2O4S
C 2.3226 -3.1413 -4.1560
S 0.9074 -2.1017 -4.2136
O 1.0077 -1.2426 -5.3471
O -0.2636 -2.9081 -4.0319
N 1.2024 -1.1496 -2.8622
C 0.2256 -1.0587 -2.0357
C 0.3295 -0.2214 -0.8605
C -0.7007 -0.1298 -0.0010
C -0.7511 0.6759 1.2168
C 0.3230 1.4683 1.6434
C 0.2301 2.2233 2.7995
C -0.9502 2.1802 3.5295
N -1.0548 2.9849 4.7535
O -0.0844 3.6553 5.0723
O -2.1055 2.9333 5.3747
C -2.0324 1.4083 3.1429
C -1.9218 0.6570 1.9817
H 2.2659 -3.7740 -5.0384
H 2.2848 -3.7416 -3.2521
H 3.2102 -2.5177 -4.1846
H -0.7040 -1.6083 -2.1963
H 1.2576 0.3167 -0.7252
H -1.5958 -0.7026 -0.2215
H 1.2380 1.5001 1.0703
H 1.0454 2.8405 3.1414
H -2.9296 1.4050 3.7406
H -2.7562 0.0490 1.6594

Rotational constants (GHz): 1.991, 0.107, 0.104

**CS(=O)(=O)/N=C/C=C\c1ccc([N+](=O)[O-])cc1, C10H10N2O4S**

27
C10H10N2O4S
C -2.8686 -4.0726 0.5962
S -2.0152 -2.7758 1.4185
O -0.6056 -2.9540 1.2287
O -2.5401 -2.6336 2.7369
N -2.5852 -1.4637 0.5365
C -1.6784 -0.6689 0.0982
C -2.0629 0.5147 -0.6489
C -1.2135 1.4815 -1.0428
C 0.2143 1.5987 -0.7165
C 1.0934 2.0529 -1.7069
C 2.4499 2.1762 -1.4538
C 2.9146 1.8612 -0.1860
N 4.3498 2.0003 0.0958
O 5.0706 2.3703 -0.8190
O 4.7313 1.7370 1.2257
C 2.0723 1.4386 0.8291
C 0.7173 1.3124 0.5571
H -2.6206 -4.9860 1.1310
H -2.5242 -4.1256 -0.4321
H -3.9331 -3.8693 0.6504
H -0.6219 -0.8870 0.2508
H -3.1064 0.5744 -0.9265
H -1.6092 2.2623 -1.6821
H 0.7090 2.2980 -2.6875
H 3.1424 2.5119 -2.2091
H 2.4759 1.2254 1.8061
H 0.0442 1.0206 1.3503

Rotational constants (GHz): 0.873, 0.170, 0.151